**Computed bond dissociation enthalpies (isolated molecules, 298.15 K, some bonds left out, machine-learned potential, ±0.02 eV)**

**C=NCCN**

bond	radicals formed	bond dissociation enthalpy (eV)
C-N	C=[N] + [CH2]CN	3.247
C-C	[CH2]N=C + [CH2]N	3.098
C-N	[CH2]CN=C + [NH2]	3.781
C-H	[CH]=NCCN + [H]	4.226
C-H	C=N[CH]CN + [H]	3.764
C-H	C=NC[CH]N + [H]	4.033
N-H	C=NCC[NH] + [H]	4.375

**ON=CC1CCOCS1**

bond	radicals formed	bond dissociation enthalpy (eV)
N-O	[OH] + [N]=CC1CCOCS1	2.649
C-C	[CH]=NO + [CH]1CCOCS1	3.900
O-H	[O]N=CC1CCOCS1 + [H]	3.678
C-H	ON=[C]C1CCOCS1 + [H]	4.554
C-H	ON=C[C]1CCOCS1 + [H]	3.486
C-H	ON=CC1[CH]COCS1 + [H]	4.342
C-H	ON=CC1CCO[CH]S1 + [H]	4.020

**NCCSCCO**

bond	radicals formed	bond dissociation enthalpy (eV)
C-N	[NH2] + [CH2]CSCCO	3.695
C-C	[CH2]N + [CH2]SCCO	3.275
C-S	[CH2]CN + OCC[S]	3.238
C-S	NCC[S] + [CH2]CO	3.253
C-C	[CH2]SCCN + [CH2]O	3.494
C-O	[CH2]CSCCN + [OH]	4.145
N-H	[NH]CCSCCO + [H]	4.390
C-H	N[CH]CSCCO + [H]	3.940
C-H	NC[CH]SCCO + [H]	4.068
C-H	NCCS[CH]CO + [H]	4.094
C-H	NCCSC[CH]O + [H]	3.995
O-H	NCCSCC[O] + [H]	4.626

**C#CC1CC1C=CO**

bond	radicals formed	bond dissociation enthalpy (eV)
C-C	[C]#C + OC=CC1[CH]C1	5.858
C-C	C#CC1[CH]C1 + [CH]=CO	4.942
C-O	[CH]=CC1CC1C#C + [OH]	4.778
C-H	[C]#CC1CC1C=CO + [H]	5.699
C-H	C#C[C]1CC1C=CO + [H]	4.303
C-H	C#CC1[CH]C1C=CO + [H]	4.753
C-H	C#CC1C[C]1C=CO + [H]	4.072
C-H	C#CC1CC1[C]=CO + [H]	4.797
C-H	C#CC1CC1C=[C]O + [H]	4.772
O-H	C#CC1CC1C=C[O] + [H]	3.505